**Conformers of O=C(N[C@@H]1CCCC[C@@H]1OC(F)(F)F)[C@@H]1CO[C@@H]2CCSCC[C@H]21, computed (isolated molecules, atoms numbered as in the SMILES, hydrogens last, machine-learned potential, ±0.1 kcal/mol)**

conformer,shape,energy above the lowest (kcal/mol)
1,O1-C2-N3-C4 9°; C2-N3-C4-C5 -164°; C8-C9-O10-C11 110°; C9-O10-C11-F12 -57°; O1-C2-C15-C16 101°; N3 on C4 equatorial; O10 on C9 axial,0.00
2,O1-C2-N3-C4 -8°; C2-N3-C4-C5 -82°; C8-C9-O10-C11 103°; C9-O10-C11-F12 66°; O1-C2-C15-C16 102°; N3 on C4 equatorial; O10 on C9 axial,1.00
3,O1-C2-N3-C4 7°; C2-N3-C4-C5 -157°; C8-C9-O10-C11 108°; C9-O10-C11-F12 -176°; O1-C2-C15-C16 83°; N3 on C4 equatorial; O10 on C9 axial,1.39
4,O1-C2-N3-C4 12°; C2-N3-C4-C5 -141°; C8-C9-O10-C11 135°; C9-O10-C11-F12 -67°; O1-C2-C15-C16 46°; N3 on C4 axial; O10 on C9 equatorial,1.85
5,O1-C2-N3-C4 14°; C2-N3-C4-C5 -84°; C8-C9-O10-C11 139°; C9-O10-C11-F12 176°; O1-C2-C15-C16 35°; N3 on C4 axial; O10 on C9 equatorial,3.64